Geometry and vibrations, computed (gas phase, Å, at the energy minimum):

C/N=C/C=C/N(C)C, C6H12N2

20
C6H12N2
H -1.426 2.927 -0.552
H 0.560 -0.838 1.130
H -0.536 0.421 2.610
H 0.825 1.486 2.216
H 0.051 3.396 0.307
H 2.171 -3.626 -2.128
C -0.268 1.396 2.210
H -0.030 -1.201 -1.903
H 0.667 -2.999 -2.838
H -1.523 3.494 1.117
C 1.114 -3.441 -1.940
C 0.367 -1.497 -0.921
H 0.646 -4.408 -1.755
H -0.837 0.831 -1.051
C -0.928 2.915 0.414
N -0.818 1.548 0.882
N 0.974 -2.607 -0.765
H -0.688 2.163 2.856
C -0.488 0.600 -0.051
C 0.168 -0.561 0.163

Vibrational wavenumbers, cm⁻¹: 81, 108, 123, 161, 209, 212, 232, 285, 308, 355, 426, 466, 498, 642, 833, 879, 950, 990, 1033, 1087, 1125, 1129, 1137, 1139, 1170, 1206, 1238, 1322, 1344, 1395, 1416, 1442, 1450, 1474, 1488, 1493, 1498, 1509, 1517, 1531, 1682, 1703, 2976, 2982, 2989, 2992, 3079, 3089, 3094, 3102, 3135, 3139, 3157, 3210
Zero-point energy: 110.4 kcal/mol
Entropy at 298.15 K (vibrations below 60 cm^-1 counted as 60): 400.1 J/(mol K)
Rotational constants (GHz): 7.136, 0.729, 0.674

C/N=C/C=C\N(C)C, C6H12N2

20
C6H12N2
C 1.133 -2.777 -0.839
H -0.912 0.807 0.733
H 2.163 -0.540 -1.327
C -0.866 -1.524 -0.222
H -0.892 3.689 2.282
H -1.954 2.389 1.695
C 1.210 -0.374 -0.838
H 1.753 1.607 -0.643
C -1.266 3.187 1.390
H -1.361 -2.456 -0.486
H 2.038 -2.696 -1.437
N -0.148 2.710 0.605
N 0.438 -1.506 -0.838
H 0.494 -3.541 -1.278
H -1.820 3.928 0.813
H -1.464 -0.699 -0.602
H -0.820 -1.455 0.871
H 1.414 -3.098 0.171
C 0.980 0.889 -0.402
C -0.120 1.456 0.353

Vibrational wavenumbers, cm⁻¹: 60, 90, 140, 152, 201, 215, 245, 272, 324, 368, 424, 514, 527, 739, 799, 841, 951, 987, 1044, 1050, 1092, 1128, 1135, 1136, 1170, 1182, 1269, 1301, 1376, 1419, 1441, 1452, 1465, 1487, 1489, 1492, 1502, 1512, 1519, 1535, 1660, 1691, 2979, 2986, 2992, 3062, 3078, 3084, 3089, 3101, 3132, 3135, 3160, 3192
Zero-point energy: 110.6 kcal/mol
Entropy at 298.15 K (vibrations below 60 cm^-1 counted as 60): 401.6 J/(mol K)
Rotational constants (GHz): 5.561, 0.873, 0.774

C/N=C\C=C\N(C)C, C6H12N2

20
C6H12N2
H 0.587 0.951 -0.417
C 2.706 1.124 -1.889
H -2.895 -0.924 2.295
C 1.789 -0.808 -0.951
H -0.704 1.657 1.237
C 0.686 -0.119 -0.308
H 1.820 -1.887 -0.800
N -1.250 -0.351 1.152
C -1.580 1.049 1.023
H -1.936 1.295 0.016
N 2.723 -0.316 -1.674
H -1.993 -2.250 1.557
C -2.365 -1.241 1.399
H -3.072 -1.258 0.563
H -0.081 -1.908 0.485
C -0.202 -0.832 0.424
H 2.750 1.676 -0.946
H 1.806 1.439 -2.423
H 3.570 1.402 -2.486
H -2.358 1.298 1.741

Vibrational wavenumbers, cm⁻¹: 63, 114, 116, 125, 175, 210, 225, 271, 342, 347, 445, 519, 540, 677, 820, 880, 924, 982, 985, 1089, 1113, 1124, 1130, 1159, 1162, 1175, 1247, 1332, 1353, 1404, 1426, 1430, 1452, 1474, 1493, 1495, 1498, 1517, 1517, 1532, 1671, 1687, 2992, 2998, 3001, 3062, 3083, 3090, 3091, 3126, 3136, 3139, 3157, 3216
Zero-point energy: 110.5 kcal/mol
Entropy at 298.15 K (vibrations below 60 cm^-1 counted as 60): 404.3 J/(mol K)
Rotational constants (GHz): 5.506, 0.856, 0.756

C/N=C/C=C/P(C)C, C6H12NP

20
C6H12NP
H -2.419 0.819 -1.571
C 0.239 -1.332 1.312
H -1.322 -0.198 0.339
H -1.433 2.048 -0.748
H 1.279 -1.669 1.211
P -0.107 0.696 -2.317
C 0.159 -2.461 3.338
H -1.924 2.266 -2.442
C 0.445 -0.190 -0.844
H 2.094 1.720 -2.425
H 0.117 -1.942 4.294
H 1.202 -2.707 3.108
N -0.470 -1.640 2.324
C 1.084 2.097 -2.269
C -0.293 -0.517 0.229
H 1.045 2.631 -1.319
H 1.468 -0.559 -0.891
C -1.610 1.537 -1.695
H -0.408 -3.385 3.447
H 0.855 2.787 -3.081

Vibrational wavenumbers, cm⁻¹: 64, 91, 101, 148, 199, 213, 216, 224, 255, 284, 329, 394, 420, 568, 682, 731, 784, 814, 831, 892, 924, 967, 968, 1003, 1035, 1130, 1138, 1186, 1246, 1306, 1317, 1330, 1378, 1442, 1468, 1468, 1478, 1482, 1488, 1506, 1632, 1695, 2994, 2999, 3029, 3032, 3090, 3112, 3114, 3120, 3122, 3128, 3130, 3180
Zero-point energy: 105.6 kcal/mol
Entropy at 298.15 K (vibrations below 60 cm^-1 counted as 60): 424.5 J/(mol K)
Rotational constants (GHz): 4.773, 0.600, 0.566

C/N=C\C=C\P(C)C, C6H12NP

20
C6H12NP
H 1.925 1.975 1.395
H 1.853 -2.623 -1.874
C -0.265 0.416 -0.023
H 1.011 2.500 2.810
H -1.956 2.081 1.599
C 0.923 2.147 1.782
H 0.435 2.918 1.185
C 0.906 -2.892 -2.346
C -0.082 -0.770 -2.162
H 0.274 -3.373 -1.596
H 0.555 -1.508 -0.187
H -1.648 1.558 3.265
P -0.020 0.567 1.770
C -1.672 1.234 2.225
N 0.254 -1.729 -2.935
C 0.104 -0.675 -0.712
H 1.109 -3.612 -3.132
H -0.564 0.088 -2.630
H -0.717 1.247 -0.564
H -2.423 0.452 2.130

Vibrational wavenumbers, cm⁻¹: 29, 56, 98, 104, 140, 197, 201, 213, 269, 289, 349, 368, 488, 626, 687, 723, 796, 801, 835, 892, 926, 943, 969, 974, 1005, 1112, 1128, 1157, 1233, 1315, 1319, 1332, 1400, 1431, 1467, 1467, 1477, 1482, 1495, 1521, 1629, 1682, 3020, 3026, 3028, 3087, 3090, 3099, 3114, 3115, 3130, 3131, 3137, 3178
Zero-point energy: 105.5 kcal/mol
Entropy at 298.15 K (vibrations below 60 cm^-1 counted as 60): 434.3 J/(mol K)
Rotational constants (GHz): 4.245, 0.625, 0.613

C/N=C/C=C/[Si](C)(C)C, C7H15NSi

24
C7H15NSi
H 1.768 -1.295 -2.692
H -0.904 2.046 -2.815
H -1.205 -2.201 -2.402
H 0.480 -1.578 0.225
C 0.033 0.255 1.079
C -1.491 -1.150 -2.460
C -0.705 1.734 -1.788
C 0.449 0.059 4.747
H -2.430 -1.029 -1.919
H 2.207 0.377 -2.349
H 1.243 0.646 5.208
H 0.749 -0.994 4.723
H 0.062 2.395 -1.383
H 0.613 -1.228 2.572
H 1.255 -0.010 -3.784
C 0.296 -0.185 2.445
C 1.414 -0.264 -2.735
H -1.673 -0.912 -3.509
N 0.163 0.602 3.436
H -0.276 1.289 0.975
H -1.619 1.884 -1.213
C 0.163 -0.556 0.015
H -0.435 0.165 5.374
Si -0.159 -0.050 -1.750

Vibrational wavenumbers, cm⁻¹: 41, 79, 80, 128, 152, 169, 172, 182, 189, 190, 216, 219, 270, 310, 360, 415, 550, 624, 677, 703, 703, 739, 751, 788, 822, 864, 866, 889, 973, 1025, 1032, 1124, 1138, 1174, 1247, 1288, 1288, 1296, 1312, 1374, 1442, 1458, 1461, 1461, 1470, 1471, 1479, 1488, 1506, 1633, 1696, 2994, 2998, 3027, 3028, 3030, 3091, 3091, 3109, 3111, 3112, 3112, 3114, 3115, 3117, 3164
Zero-point energy: 127.5 kcal/mol
Entropy at 298.15 K (vibrations below 60 cm^-1 counted as 60): 476.1 J/(mol K)
Rotational constants (GHz): 2.941, 0.485, 0.480